# Conformers (computed, gas phase, atoms numbered as in the SMILES, hydrogens last, ±0.1 kcal/mol)

## CC(=O)[C@]1(F)CC[C@@H](C/C=C\n2cnnn2)C1

conformer	shape	relative energy (kcal/mol)
1	C1-C2-C4-F5 0°; C7-C8-C9-C10 -176°; C8-C9-C10-C11 -114°; C10-C11-N12-C13 23°	0.00
2	C1-C2-C4-F5 10°; C7-C8-C9-C10 -73°; C8-C9-C10-C11 116°; C10-C11-N12-C13 151°	0.42
3	C1-C2-C4-F5 2°; C7-C8-C9-C10 -60°; C8-C9-C10-C11 -98°; C10-C11-N12-C13 -151°	0.58
4	C1-C2-C4-F5 -4°; C7-C8-C9-C10 -177°; C8-C9-C10-C11 -114°; C10-C11-N12-C13 -159°	0.69
5	C1-C2-C4-F5 3°; C7-C8-C9-C10 -67°; C8-C9-C10-C11 108°; C10-C11-N12-C13 170°	0.82

## CC/C(=N\O)[Si](C)(C)C

conformer	shape	relative energy (kcal/mol)
1	C1-C2-C3-N4 -79°; C3-N4-O5-H15 -178°; C2-C3-Si6-C7 -173°	0.00
2	C1-C2-C3-N4 88°; C3-N4-O5-H15 179°; C2-C3-Si6-C7 -18°	0.83

## C=C(O/N=C(/NO)c1csnn1)C(C)C

conformer	shape	relative energy (kcal/mol)
1	C1-C2-O3-N4 1°; C2-O3-N4-C5 179°; N4-C5-N6-O7 -124°; C5-N6-O7-H19 -98°; N4-C5-C8-C9 10°	0.00
2	C1-C2-O3-N4 -11°; C2-O3-N4-C5 174°; N4-C5-N6-O7 127°; C5-N6-O7-H19 102°; N4-C5-C8-C9 -19°	0.27
3	C1-C2-O3-N4 2°; C2-O3-N4-C5 175°; N4-C5-N6-O7 15°; C5-N6-O7-H19 0°; N4-C5-C8-C9 19°; hydrogen bond O7-H···N4 1.95 Å	0.44
4	C1-C2-O3-N4 -4°; C2-O3-N4-C5 173°; N4-C5-N6-O7 15°; C5-N6-O7-H19 -4°; N4-C5-C8-C9 17°; hydrogen bond O7-H···N4 1.94 Å	0.51

## C=C(O/N=C(\NO)c1csnn1)C(C)C

conformer	shape	relative energy (kcal/mol)
1	C1-C2-O3-N4 5°; C2-O3-N4-C5 -179°; N4-C5-N6-O7 -143°; C5-N6-O7-H19 -91°; N4-C5-C8-C9 22°	0.00
2	C1-C2-O3-N4 5°; C2-O3-N4-C5 -176°; N4-C5-N6-O7 -145°; C5-N6-O7-H19 -93°; N4-C5-C8-C9 25°	0.05
3	C1-C2-O3-N4 -4°; C2-O3-N4-C5 173°; N4-C5-N6-O7 -144°; C5-N6-O7-H19 -92°; N4-C5-C8-C9 22°	0.08
4	C1-C2-O3-N4 -143°; C2-O3-N4-C5 -175°; N4-C5-N6-O7 143°; C5-N6-O7-H19 91°; N4-C5-C8-C9 -21°	1.46

## N#CO[C@](O)(CO)[C@]1(Cl)C[C@H](CN)SCC[C@H]1CN

conformer	shape	relative energy (kcal/mol)
1	C2-O3-C4-O5 73°; O3-C4-O5-H20 97°; O3-C4-C6-O7 -41°; C4-C6-O7-H23 88°; O3-C4-C8-Cl9 -180°; hydrogen bond O5-H···N19 1.75 Å	0.00
2	C2-O3-C4-O5 -13°; O3-C4-O5-H20 104°; O3-C4-C6-O7 74°; C4-C6-O7-H23 46°; O3-C4-C8-Cl9 178°; hydrogen bond O5-H···N19 1.71 Å	1.26
3	C2-O3-C4-O5 71°; O3-C4-O5-H20 -100°; O3-C4-C6-O7 90°; C4-C6-O7-H23 -84°; O3-C4-C8-Cl9 -174°; hydrogen bond O5-H···O7 1.89 Å	1.31
4	C2-O3-C4-O5 -33°; O3-C4-O5-H20 83°; O3-C4-C6-O7 -172°; C4-C6-O7-H23 -50°; O3-C4-C8-Cl9 -169°; hydrogen bond O5-H···N19 1.60 Å; hydrogen bond N19-H···N1 2.26 Å	3.26
5	C2-O3-C4-O5 -33°; O3-C4-O5-H20 -111°; O3-C4-C6-O7 138°; C4-C6-O7-H23 79°; O3-C4-C8-Cl9 166°; hydrogen bond O5-H···O7 1.91 Å	4.41

## N#CO[C@](O)(CO)[C@]1(Cl)C[C@@H](CN)SCC[C@@H]1CN

conformer	shape	relative energy (kcal/mol)
1	C2-O3-C4-O5 -11°; O3-C4-O5-H20 104°; O3-C4-C6-O7 73°; C4-C6-O7-H23 46°; O3-C4-C8-Cl9 -175°; hydrogen bond O5-H···N19 1.62 Å	0.00
2	C2-O3-C4-O5 53°; O3-C4-O5-H20 -104°; O3-C4-C6-O7 121°; C4-C6-O7-H23 78°; O3-C4-C8-Cl9 74°; hydrogen bond O5-H···O7 1.82 Å; hydrogen bond O7-H···N19 1.84 Å	0.93
3	C2-O3-C4-O5 161°; O3-C4-O5-H20 90°; O3-C4-C6-O7 -180°; C4-C6-O7-H23 -51°; O3-C4-C8-Cl9 -159°; hydrogen bond O5-H···N19 1.67 Å	1.34
4	C2-O3-C4-O5 66°; O3-C4-O5-H20 92°; O3-C4-C6-O7 -32°; C4-C6-O7-H23 86°; O3-C4-C8-Cl9 -167°; hydrogen bond O5-H···N19 1.64 Å; hydrogen bond N13-H···O7 2.13 Å	1.49
5	C2-O3-C4-O5 140°; O3-C4-O5-H20 165°; O3-C4-C6-O7 163°; C4-C6-O7-H23 -155°; O3-C4-C8-Cl9 58°; hydrogen bond O5-H···N19 1.65 Å	5.80